Reaction enthalpies from bond strengths, calculated (gas phase, 298.15 K, bond dissociation enthalpies in kcal/mol, ±0.5 kcal/mol)

Oc1ccc(Cl)cc1 + hydrogen ([H][H]) → phenol (Oc1ccccc1) + hydrogen chloride (Cl): ΔH -15.2 kcal/mol
  broken: C-Cl in Oc1ccc(Cl)cc1 97.4, H-H in hydrogen ([H][H]) 104.1
  formed: C-H in phenol (Oc1ccccc1) 113.7, Cl-H in hydrogen chloride (Cl) 103.0

Oc1ccc(F)cc1 + methane (C) → Cc1ccc(O)cc1 + hydrogen fluoride (F): ΔH -9.0 kcal/mol
  broken: C-F in Oc1ccc(F)cc1 126.3, C-H in methane (C) 104.7
  formed: C-C in Cc1ccc(O)cc1 103.7, F-H in hydrogen fluoride (F) 136.3

Sc1ccc(Cl)cc1 + hydrogen bromide (Br) → Sc1ccc(Br)cc1 + hydrogen chloride (Cl): ΔH -1.1 kcal/mol
  broken: C-Cl in Sc1ccc(Cl)cc1 97.1, Br-H in hydrogen bromide (Br) 87.2
  formed: C-Br in Sc1ccc(Br)cc1 82.4, Cl-H in hydrogen chloride (Cl) 103.0

C#Cc1cccc(O)c1 + hydrogen peroxide (OO) → water (O) + C#Cc1cc(O)cc(O)c1: ΔH -67.3 kcal/mol
  broken: H-C in C#Cc1cccc(O)c1 113.0, O-O in hydrogen peroxide (OO) 50.1
  formed: H-O in water (O) 118.6, C-O in C#Cc1cc(O)cc(O)c1 111.8